## Isomers (computed, isolated molecules, 298.15 K)

### C5H3NS (±1.4 kJ/mol)

isomer,ΔH relative to the lowest isomer listed (kJ/mol)
C#Cc1cncs1,143
N#Cc1cccs1 (2-cyanothiophene),5
N#Cc1ccsc1,0

### C7H9F3O2 (±0.9 kJ/mol)

isomer,ΔH relative to the lowest isomer listed (kJ/mol)
O=C1CC[C@H](O)C[C@@H]1C(F)(F)F,5
O=C1CC[C@H](O)C[C@H]1C(F)(F)F,0

### C11H11FO2 (±1 kJ/mol)

isomer,ΔH relative to the lowest isomer listed (kJ/mol)
O=C(/C=C\[C@H](O)CF)c1ccccc1,2
O=C(/C=C/[C@H](O)CF)c1ccccc1,0

### C12H19N5O4S (±1.3 kJ/mol)

isomer,ΔH relative to the lowest isomer listed (kJ/mol)
COC(=O)c1nnncc1CS[C@H]1NCNC[C@@]1(O)CCO,1
COC(=O)c1nnncc1CS[C@H]1NCNC[C@]1(O)CCO,0

### C17H27N3O2 (±1.3 kJ/mol)

isomer,ΔH relative to the lowest isomer listed (kJ/mol)
N#C[C@]1(NC(=O)C2CCCCCC2)NCO[C@@H]2CCCC[C@H]21,46
N#C[C@]1(NC(=O)C2CCCCCC2)NCO[C@@H]2CCCC[C@@H]21,35
N#C[C@]1(NC(=O)C2CCCCCC2)NCO[C@H]2CCCC[C@H]21,34
N#C[C@]1(NC(=O)C2CCCCCC2)NCO[C@H]2CCCC[C@@H]21,0

### C5H10O3 (±0.8 kJ/mol)

isomer,ΔH relative to the lowest isomer listed (kJ/mol)
CO/C=C\[C@H](O)CO,10
CO/C=C/[C@H](O)CO,0

### C5H9N3O5 (±2 kJ/mol)

isomer,ΔH relative to the lowest isomer listed (kJ/mol)
COC(=O)CNC(=O)[C@H](N)[N+](=O)[O-],30
CC(=O)N[C@H](N)C(=O)OC[N+](=O)[O-],29
CC(=O)NCOC(=O)[C@H](N)[N+](=O)[O-],14
CC(=O)O[C@H](N)C(=O)NC[N+](=O)[O-],2
CC(=O)OCNC(=O)[C@H](N)[N+](=O)[O-],0

### C6H8O4 (±0.8 kJ/mol)

isomer,ΔH relative to the lowest isomer listed (kJ/mol)
CC(=O)O[C@H]1O[C@H]1C(C)=O,1
CC(=O)O[C@H]1O[C@@H]1C(C)=O,0